Geometry and vibrations of C=C(C)/C=C/OCc1ccc(Cl)cc1, C12H13ClO, calculated (gas phase, Å, at the energy minimum)

Harmonic vibrations (cm^-1): 26, 31, 47, 101, 143, 170, 183, 225, 252, 272, 322, 332, 360, 413, 419, 458, 488, 516, 526, 608, 639, 683, 713, 716, 816, 835, 845, 847, 876, 893, 958, 960, 986, 989, 1008, 1034, 1041, 1060, 1067, 1120, 1123, 1192, 1198, 1233, 1295, 1303, 1314, 1330, 1357, 1366, 1396, 1416, 1440, 1449, 1491, 1501, 1507, 1532, 1624, 1649, 1659, 1697, 3029, 3034, 3095, 3097, 3133, 3145, 3171, 3186, 3197, 3212, 3214, 3214, 3236
Zero-point energy: 5.952 eV
Entropy at 298.15 K (vibrations below 60 cm^-1 counted as 60): 487.3 J/(mol K)
Rotational constants (GHz): 0.987, 0.289, 0.255

27
C=C(C)/C=C/OCc1ccc(Cl)cc1 C12H13ClO
H -3.893 -0.300 -1.976
H 0.846 2.696 1.468
C -1.785 -0.456 -1.971
H 1.325 1.864 -0.787
C -2.958 0.052 -1.563
H -1.257 -2.434 -2.628
C -0.536 0.035 -1.397
C -1.728 -1.530 -3.018
H 1.144 -1.939 3.150
H -3.001 0.824 -0.807
O 1.881 -0.060 -1.285
C 1.504 -0.622 1.484
C 0.924 1.680 1.834
H -1.146 -1.204 -3.880
H 1.881 -1.404 0.839
C 1.091 -0.928 2.775
C 0.664 -0.450 -1.743
H 0.779 -1.247 -2.464
Cl 0.088 -0.288 5.200
C 0.603 0.085 3.589
C 1.423 0.681 1.003
H -0.621 0.811 -0.648
H 0.128 2.165 3.778
H 2.952 1.332 -0.346
H -2.729 -1.786 -3.357
C 1.906 1.031 -0.382
C 0.515 1.392 3.131